# Computed conformers of CC(C)[C@H](CO)Cc1ccc(F)cc1 (gas phase, atoms numbered as in the SMILES, hydrogens last, ±0.1 kcal/mol)

| conformer | shape | energy above the lowest (kcal/mol) |
| --- | --- | --- |
| 1 | C1-C2-C4-C5 -171°; C2-C4-C5-O6 -179°; C4-C5-O6-H25 -170°; C2-C4-C7-C8 63°; C4-C7-C8-C9 89° | 0.00 |
| 2 | C1-C2-C4-C5 74°; C2-C4-C5-O6 61°; C4-C5-O6-H25 69°; C2-C4-C7-C8 -165°; C4-C7-C8-C9 -110° | 0.30 |
| 3 | C1-C2-C4-C5 -71°; C2-C4-C5-O6 169°; C4-C5-O6-H25 -68°; C2-C4-C7-C8 -61°; C4-C7-C8-C9 -72° | 0.37 |
| 4 | C1-C2-C4-C5 -73°; C2-C4-C5-O6 151°; C4-C5-O6-H25 64°; C2-C4-C7-C8 -176°; C4-C7-C8-C9 -103° | 0.56 |
| 5 | C1-C2-C4-C5 -86°; C2-C4-C5-O6 173°; C4-C5-O6-H25 -174°; C2-C4-C7-C8 65°; C4-C7-C8-C9 83° | 1.15 |